Conformers of C=CCNC(=O)OCO (calculated, isolated molecules, atoms numbered as in the SMILES, hydrogens last, ±0.1 kcal/mol)

| conformer | shape | energy above the lowest (kcal/mol) |
| --- | --- | --- |
| 1 | C1-C2-C3-N4 -5°; C2-C3-N4-C5 92°; C3-N4-C5-O6 13°; N4-C5-O7-C8 -178°; C5-O7-C8-O9 -67°; hydrogen bond O9-H···O6 2.17 Å | 0.00 |
| 2 | C1-C2-C3-N4 -121°; C2-C3-N4-C5 -98°; C3-N4-C5-O6 -10°; N4-C5-O7-C8 176°; C5-O7-C8-O9 68°; hydrogen bond O9-H···O6 2.17 Å | 0.14 |
| 3 | C1-C2-C3-N4 -120°; C2-C3-N4-C5 -120°; C3-N4-C5-O6 -1°; N4-C5-O7-C8 -178°; C5-O7-C8-O9 -68°; hydrogen bond O9-H···O6 2.18 Å | 0.19 |
| 4 | C1-C2-C3-N4 121°; C2-C3-N4-C5 162°; C3-N4-C5-O6 172°; N4-C5-O7-C8 -177°; C5-O7-C8-O9 -67°; hydrogen bond O9-H···O6 2.15 Å | 1.68 |
| 5 | C1-C2-C3-N4 120°; C2-C3-N4-C5 150°; C3-N4-C5-O6 174°; N4-C5-O7-C8 -179°; C5-O7-C8-O9 67°; hydrogen bond O9-H···O6 2.16 Å | 1.68 |